# Computed bonds broken and formed (isolated molecules, 298.15 K, bond dissociation enthalpies in kcal/mol, ±0.6 kcal/mol)

CC(=O)NN1CCC(Cl)C1 + CCl → CC(=O)NN1CCC(C)C1 + ClCl
Broken: C-Cl in CC(=O)NN1CCC(Cl)C1 82.9, C-Cl in CCl 83.6
Formed: C-C in CC(=O)NN1CCC(C)C1 87.3, Cl-Cl in ClCl 57.8
ΔH = 166.5 - 145.1 = 21.4 kcal/mol

CC(=O)NN1CCC(N(C)C)C1 + N → CC(=O)NN + CN(C)C1CCNC1
Broken: N-N in CC(=O)NN1CCC(N(C)C)C1 68.9, N-H in N 107.2
Formed: N-N in CC(=O)NN 76.7, N-H in CN(C)C1CCNC1 91.6
ΔH = 176.1 - 168.3 = 7.8 kcal/mol